Calculated acidities (gas phase, 298.15 K, ±0.5 kcal/mol)

COCNC(=O)C(N)OC:

ion formed,atom,deprotonation enthalpy (kcal/mol)
COC[N-]C(=O)C(N)OC,N,354.5
COCNC(=O)C([NH-])OC,N,370.1
COCNC(=O)[C-](N)OC,C,373.7

COCNC(=O)C(N)OC(C)=O:

ion formed,atom,deprotonation enthalpy (kcal/mol)
[CH2-]C(=O)OC(N)C(=O)NCOC,C,359.6
COCNC(=O)[C-](N)OC(C)=O,C,370.3